# Conformers (calculated, gas phase, atoms numbered as in the SMILES, hydrogens last, from a machine-learned potential, ±0.4 kJ/mol)

## NCCNC(=O)CC(=O)O

conformer: shape, energy above the lowest (kJ/mol)
1: H11-N1-C2-C3 -75°; N1-C2-C3-N4 -54°; C2-C3-N4-C5 -152°; C3-N4-C5-O6 2°; N4-C5-C7-C8 -146°; hydrogen bond O10-H···O6 1.70 Å, 0.0
2: H11-N1-C2-C3 156°; N1-C2-C3-N4 57°; C2-C3-N4-C5 90°; C3-N4-C5-O6 2°; N4-C5-C7-C8 143°; hydrogen bond O10-H···O6 1.72 Å, 7.0
3: H11-N1-C2-C3 72°; N1-C2-C3-N4 57°; C2-C3-N4-C5 155°; C3-N4-C5-O6 -1°; N4-C5-C7-C8 -5°; hydrogen bond N4-H···O9 1.98 Å, 9.3
4: H11-N1-C2-C3 162°; N1-C2-C3-N4 55°; C2-C3-N4-C5 80°; C3-N4-C5-O6 13°; N4-C5-C7-C8 74°, 9.8
5: H11-N1-C2-C3 60°; N1-C2-C3-N4 -177°; C2-C3-N4-C5 81°; C3-N4-C5-O6 4°; N4-C5-C7-C8 28°; hydrogen bond N4-H···O9 1.98 Å, 11.6

## NCCNC(=O)C[C@@H]1CO1

1: H11-N1-C2-C3 -46°; N1-C2-C3-N4 -52°; C2-C3-N4-C5 89°; C3-N4-C5-O6 8°; N4-C5-C7-C8 56°; hydrogen bond N4-H···O10 2.05 Å, 0.0
2: H11-N1-C2-C3 -170°; N1-C2-C3-N4 58°; C2-C3-N4-C5 140°; C3-N4-C5-O6 0°; N4-C5-C7-C8 -56°; hydrogen bond N4-H···O10 2.25 Å, 5.1
3: H11-N1-C2-C3 64°; N1-C2-C3-N4 -57°; C2-C3-N4-C5 96°; C3-N4-C5-O6 9°; N4-C5-C7-C8 103°, 5.1
4: H11-N1-C2-C3 63°; N1-C2-C3-N4 58°; C2-C3-N4-C5 75°; C3-N4-C5-O6 12°; N4-C5-C7-C8 80°, 5.7
5: H11-N1-C2-C3 -69°; N1-C2-C3-N4 61°; C2-C3-N4-C5 83°; C3-N4-C5-O6 -3°; N4-C5-C7-C8 -52°; hydrogen bond N4-H···O10 2.14 Å, 5.8

## NCCNC(=O)CC=O

1: H10-N1-C2-C3 168°; N1-C2-C3-N4 -55°; C2-C3-N4-C5 -148°; C3-N4-C5-O6 1°; N4-C5-C7-C8 -121°, 0.0
2: H10-N1-C2-C3 -74°; N1-C2-C3-N4 -56°; C2-C3-N4-C5 -142°; C3-N4-C5-O6 -1°; N4-C5-C7-C8 125°, 0.1
3: H10-N1-C2-C3 -69°; N1-C2-C3-N4 62°; C2-C3-N4-C5 84°; C3-N4-C5-O6 0°; N4-C5-C7-C8 2°; hydrogen bond N4-H···O9 1.96 Å, 1.4
4: H10-N1-C2-C3 59°; N1-C2-C3-N4 61°; C2-C3-N4-C5 81°; C3-N4-C5-O6 3°; N4-C5-C7-C8 16°; hydrogen bond N4-H···O9 1.96 Å, 2.4
5: H10-N1-C2-C3 -50°; N1-C2-C3-N4 -52°; C2-C3-N4-C5 90°; C3-N4-C5-O6 9°; N4-C5-C7-C8 14°; hydrogen bond N4-H···O9 1.95 Å, 2.8